# Reaction thermochemistry, computed (isolated molecules, 298.15 K, ±4 kJ/mol)

| reaction | type | heat of reaction (kJ/mol) | Gibbs energy of reaction (kJ/mol) | log10 K |
| --- | --- | --- | --- | --- |
| COC(=O)c1ccc2c(C=O)c[nH]c2c1 + CO → COC(=O)c1ccc2c(C(O)OC)c[nH]c2c1 | addition of methanol to the carbonyl group | -30.1 | 22.4 | -3.9 |